Isomers (computed, isolated molecules, 298.15 K)

C6H4F6O (±0.02 eV):

isomer	ΔH relative to the lowest isomer listed (eV)
C=C(/C=C/OC(F)(F)F)C(F)(F)F	0.212
O=C[C@H](/C=C/C(F)(F)F)C(F)(F)F	0.000

C14H17F3N4S (±0.014 eV):

isomer	ΔH relative to the lowest isomer listed (eV)
FC(F)[C@]1(F)c2nncnc2CC[C@@H]1/N=C/[C@H]1CCCSC1	0.090
FC(F)[C@]1(F)c2nncnc2CC[C@H]1/N=C/[C@H]1CCCSC1	0.000
FC(F)[C@]1(F)c2nncnc2CC[C@H]1/N=C\[C@@H]1CCCSC1	0.150
FC(F)[C@]1(F)c2nncnc2CC[C@H]1/N=C\[C@H]1CCCSC1	0.160

C9H15N3O2S3 (±0.03 eV):

isomer	ΔH relative to the lowest isomer listed (eV)
O=S(=O)(N[C@H]1CCCCCSC1)c1ncsn1	0.000
ON(CS[C@H]1CCOCSCC1)c1ncns1	1.658